Computed positions (Å) and forces (eV/Å, ±0.009), one bond to hydrogen stretched or pressed. Atoms in the order of the SMILES, hydrogens last

molecule	bond	relaxed length (Å)	length (Å)	force on H, away from its neighbour (eV/Å)	energy above the relaxed shape (eV)
Cc1ccc(CS)cc1	S7–H17	1.339	1.739	-3.853	1.104
C=CC(C=C)N/C=C/CO	C2–H13	1.083	0.997	3.845	0.153
CSC/C(=N\O)SC	C1–H9	1.087	1.196	-2.689	0.162
NCC=C=CCF	C6–H15	1.090	1.199	-2.614	0.158
c1ccc(-c2ccon2)cc1	C1–H12	1.082	1.190	-2.821	0.171
COCCOC(=O)/C=C/CC(=O)O	C4–H19	1.089	1.307	-3.924	0.524

## Cc1ccc(CS)cc1

Positions:
C1 -1.707 -2.508 0.546
C2 -0.962 -1.233 0.271
C3 -0.411 -0.488 1.310
C4 0.305 0.677 1.052
C5 0.492 1.125 -0.253
C6 1.293 2.361 -0.523
S7 3.020 2.006 -0.988
C8 -0.063 0.383 -1.295
C9 -0.782 -0.775 -1.035
H10 -2.473 -2.686 -0.208
H11 -2.188 -2.480 1.521
H12 -1.029 -3.362 0.534
H13 -0.547 -0.816 2.332
H14 0.719 1.246 1.876
H15 1.285 3.025 0.339
H16 0.893 2.909 -1.374
H17 3.377 1.006 0.389
H18 0.072 0.715 -2.317
H19 -1.212 -1.333 -1.857

Forces:
C1 0.000 -0.024 -0.035
C2 0.001 0.000 -0.001
C3 0.011 0.025 -0.010
C4 0.016 0.016 0.053
C5 -0.041 0.005 -0.043
C6 0.057 -0.109 0.179
S7 0.758 -2.155 2.973
C8 0.000 0.001 -0.018
C9 0.006 0.006 0.011
H10 0.003 0.005 0.011
H11 -0.007 0.000 0.016
H12 -0.007 0.005 0.005
H13 -0.002 0.003 -0.002
H14 -0.009 -0.011 -0.022
H15 0.004 -0.004 -0.010
H16 0.022 0.017 -0.077
H17 -0.821 2.224 -3.037
H18 0.006 -0.001 0.011
H19 0.003 -0.002 -0.005

## C=CC(C=C)N/C=C/CO

Positions:
C1 0.269 2.568 2.539
C2 -0.600 1.996 1.707
C3 -0.361 0.708 0.959
C4 0.802 -0.077 1.510
C5 1.918 -0.362 0.846
N6 -0.279 1.027 -0.449
C7 -0.442 0.077 -1.434
C8 -0.827 -1.199 -1.280
C9 -1.040 -2.090 -2.454
O10 -0.139 -3.196 -2.470
H11 0.038 3.507 3.021
H12 1.225 2.114 2.758
H13 -1.471 2.440 1.511
H14 -1.259 0.093 1.083
H15 0.681 -0.422 2.531
H16 2.055 -0.044 -0.178
H17 2.711 -0.932 1.306
H18 0.294 1.819 -0.680
H19 -0.279 0.464 -2.433
H20 -0.965 -1.630 -0.296
H21 -0.952 -1.509 -3.378
H22 -2.032 -2.541 -2.441
H23 0.731 -2.849 -2.262

Forces:
C1 0.054 -0.072 -0.008
C2 3.257 -1.612 0.729
C3 0.074 -0.040 0.053
C4 -0.010 -0.012 0.000
C5 -0.008 0.005 0.006
N6 -0.007 0.014 -0.008
C7 -0.004 0.003 0.028
C8 -0.008 -0.012 -0.004
C9 -0.010 0.007 -0.002
O10 -0.014 -0.018 -0.007
H11 -0.008 0.003 -0.003
H12 0.006 0.014 0.012
H13 -3.363 1.705 -0.755
H14 -0.006 -0.002 -0.007
H15 -0.003 -0.001 0.003
H16 0.009 0.000 -0.016
H17 0.005 0.000 0.001
H18 0.005 0.002 -0.004
H19 0.002 0.003 -0.024
H20 0.002 0.005 0.001
H21 0.000 -0.005 0.004
H22 0.006 0.005 0.000
H23 0.020 0.009 0.003

## CSC/C(=N\O)SC

Positions:
C1 -1.112 1.192 -1.953
S2 0.658 1.507 -1.851
C3 0.888 1.409 -0.058
C4 0.550 0.056 0.492
N5 -0.532 -0.256 1.104
O6 -1.400 0.856 1.222
S7 1.762 -1.179 0.244
C8 0.971 -2.593 1.019
H9 -1.388 1.207 -3.117
H10 -1.675 1.962 -1.433
H11 -1.355 0.215 -1.540
H12 0.295 2.170 0.439
H13 1.945 1.616 0.105
H14 -2.125 0.478 1.724
H15 0.051 -2.843 0.498
H16 0.756 -2.386 2.062
H17 1.682 -3.411 0.935

Forces:
C1 -0.513 0.024 -2.378
S2 -0.027 0.001 -0.074
C3 0.001 0.003 0.006
C4 -0.004 -0.006 0.006
N5 -0.014 0.005 -0.001
O6 0.000 -0.008 -0.006
S7 0.009 -0.004 0.003
C8 0.008 0.005 -0.025
H9 0.612 -0.033 2.618
H10 -0.034 0.021 -0.083
H11 -0.020 -0.010 -0.092
H12 -0.007 0.005 0.011
H13 -0.007 -0.005 -0.009
H14 0.003 0.006 0.002
H15 -0.007 -0.001 0.006
H16 0.001 0.000 0.015
H17 0.000 -0.003 0.002

## NCC=C=CCF

Positions:
N1 -1.245 -0.701 1.743
C2 -0.111 0.114 2.130
C3 0.893 0.444 1.045
C4 0.794 0.021 -0.188
C5 0.665 -0.398 -1.421
C6 -0.060 0.389 -2.462
F7 -1.174 -0.322 -2.901
H8 -1.764 -0.247 1.003
H9 -0.925 -1.581 1.359
H10 -0.484 1.050 2.549
H11 0.416 -0.389 2.942
H12 1.741 1.061 1.323
H13 1.095 -1.346 -1.723
H14 -0.406 1.341 -2.061
H15 0.628 0.580 -3.425

Forces:
N1 0.013 0.010 0.022
C2 0.007 -0.015 0.002
C3 -0.028 -0.031 -0.039
C4 -0.002 0.054 0.065
C5 0.041 -0.044 -0.129
C6 1.262 0.331 -1.913
F7 0.150 0.078 0.009
H8 -0.010 0.008 -0.017
H9 0.004 -0.014 -0.005
H10 -0.005 0.011 0.000
H11 -0.005 0.003 -0.010
H12 0.019 0.008 0.005
H13 -0.008 0.010 0.002
H14 0.057 -0.013 -0.099
H15 -1.494 -0.398 2.108

## c1ccc(-c2ccon2)cc1

Positions:
C1 -2.219 -1.747 -0.664
C2 -1.352 -1.401 -1.698
C3 -0.270 -0.569 -1.454
C4 -0.042 -0.070 -0.169
C5 1.106 0.809 0.091
C6 1.502 1.418 1.319
C7 2.615 2.108 0.986
O8 2.895 1.951 -0.316
N9 1.934 1.125 -0.879
C10 -0.913 -0.419 0.862
C11 -1.997 -1.254 0.615
H12 -3.145 -2.463 -0.876
H13 -1.519 -1.783 -2.695
H14 0.406 -0.297 -2.252
H15 1.035 1.355 2.284
H16 3.293 2.731 1.540
H17 -0.749 -0.041 1.862
H18 -2.665 -1.519 1.423

Forces:
C1 -2.021 -1.573 -0.487
C2 -0.100 -0.076 -0.022
C3 0.012 0.014 0.012
C4 0.023 0.008 -0.023
C5 0.006 0.000 0.020
C6 0.017 0.015 -0.023
C7 -0.015 -0.016 0.008
O8 0.013 0.013 0.011
N9 -0.014 -0.012 -0.017
C10 -0.001 -0.005 -0.016
C11 -0.108 -0.068 0.037
H12 2.193 1.700 0.507
H13 0.001 -0.001 -0.010
H14 -0.006 -0.005 0.005
H15 -0.004 -0.004 0.009
H16 -0.003 0.005 0.005
H17 -0.004 -0.004 -0.007
H18 0.011 0.008 -0.008

## COCCOC(=O)/C=C/CC(=O)O

Positions:
C1 -3.233 1.064 -2.265
O2 -2.516 -0.059 -1.813
C3 -1.366 -0.286 -2.589
C4 -0.594 -1.428 -1.996
O5 -0.030 -0.970 -0.762
C6 0.719 -1.875 -0.115
O7 0.925 -2.991 -0.528
C8 1.270 -1.365 1.157
C9 1.027 -0.143 1.633
C10 1.571 0.346 2.933
C11 2.242 1.689 2.807
O12 2.221 2.401 1.840
O13 2.875 2.022 3.949
H14 -4.113 1.161 -1.637
H15 -3.546 0.943 -3.308
H16 -2.630 1.975 -2.186
H17 -0.738 0.611 -2.619
H18 -1.642 -0.543 -3.620
H19 0.365 -1.808 -2.798
H20 -1.245 -2.279 -1.803
H21 1.893 -2.072 1.687
H22 0.406 0.538 1.066
H23 0.765 0.471 3.662
H24 2.276 -0.360 3.370
H25 3.263 2.894 3.803

Forces:
C1 0.009 0.035 -0.035
O2 0.017 -0.070 0.056
C3 0.149 0.013 -0.177
C4 2.565 -0.877 -1.916
O5 -0.043 -0.086 -0.321
C6 0.051 -0.094 0.049
O7 -0.002 0.029 0.031
C8 0.004 -0.014 -0.001
C9 -0.007 0.022 -0.009
C10 -0.003 -0.026 0.012
C11 0.009 0.016 0.010
O12 -0.009 0.004 -0.017
O13 0.005 -0.004 0.017
H14 -0.005 0.000 0.007
H15 0.002 -0.003 0.013
H16 -0.010 -0.016 -0.005
H17 0.001 -0.001 0.000
H18 0.001 0.006 0.032
H19 -2.906 1.136 2.380
H20 0.178 -0.079 -0.104
H21 -0.007 0.004 -0.010
H22 0.006 0.000 0.007
H23 0.010 0.001 -0.006
H24 -0.009 0.007 -0.003
H25 -0.004 -0.003 -0.010